Electron affinities of radicals (computed, gas phase, 298.15 K, from a machine-learned potential, ±0.5 kcal/mol)

| radical | anion | electron affinity (kcal/mol) |
| --- | --- | --- |
| N#CC1CCCCC1[S] | N#CC1CCCCC1[S-] | 60.7 |
| [CH2]C(=O)c1ccc2cccc([N+](=O)[O-])c2c1 | [CH2-]C(=O)c1ccc2cccc([N+](=O)[O-])c2c1 | 54.3 |
| [O]C(=O)Cc1ccc[nH]1 | O=C([O-])Cc1ccc[nH]1 | 90.5 |
| O=C(O)[CH]c1ccc[nH]1 | O=C(O)[CH-]c1ccc[nH]1 | 40.1 |
| O=C(O)CC1=CC=C[N]1 | O=C(O)Cc1ccc[n-]1 | 70.6 |
| CCC[N]C(=O)C(N)CO | CCC[N-]C(=O)C(N)CO | 70.5 |
| CCCNC(=O)[C](N)CO | CCCNC(=O)[C-](N)CO | 30.6 |
| CCCNC(=O)C([NH])CO | CCCNC(=O)C([NH-])CO | 46.5 |
| CCCNC(=O)C(N)C[O] | CCCNC(=O)C(N)C[O-] | 65.2 |
| [CH2]C(=O)OCNC(=O)NCOC(C)=O | [CH2-]C(=O)OCNC(=O)NCOC(C)=O | 51.1 |
| CC(=O)OC[N]C(=O)NCOC(C)=O | CC(=O)OC[N-]C(=O)NCOC(C)=O | 71.8 |